**Bonds broken and formed, computed (isolated molecules, 298.15 K, bond dissociation enthalpies in kJ/mol, machine-learned potential, ±1.9 kJ/mol)**

NC(=O)CCCl + water (O) -> NC(=O)O + chloroethane (CCCl): ΔH -23 kJ/mol
  broken: C-C in NC(=O)CCCl 363, O-H in water (O) 496
  formed: C-O in NC(=O)O 457, C-H in chloroethane (CCCl) 425

NC(=O)CCF + chloromethane (CCl) -> CCCF + NC(=O)Cl: ΔH -14 kJ/mol
  broken: C-C in NC(=O)CCF 369, C-Cl in chloromethane (CCl) 350
  formed: C-C in CCCF 380, C-Cl in NC(=O)Cl 353